Calculated positions (Å), relaxed molecules. Atoms in the order of the SMILES, hydrogens last

# COc1ccc(C[SiH2]c2ccco2)cc1

Aromatic bonds: C3:C4, C3:C15, C4:C5, C5:C6, C6:C14, C9:C10, C9:O13, C10:C11, C11:C12, C12:O13, C14:C15

Positions:
C1 -3.11 -2.47 -1.75
O2 -1.74 -2.79 -1.90
C3 -0.84 -1.79 -1.63
C4 0.50 -2.13 -1.76
C5 1.48 -1.19 -1.50
C6 1.16 0.11 -1.11
C7 2.23 1.11 -0.76
Si8 2.57 1.10 1.08
C9 1.00 1.48 2.00
C10 0.22 0.76 2.85
C11 -0.93 1.56 3.14
C12 -0.77 2.71 2.45
O13 0.39 2.69 1.74
C14 -0.19 0.43 -0.98
C15 -1.19 -0.51 -1.24
H16 -3.33 -2.17 -0.72
H17 -3.65 -3.37 -1.99
H18 -3.40 -1.67 -2.43
H19 0.76 -3.14 -2.06
H20 2.52 -1.47 -1.60
H21 1.92 2.12 -1.04
H22 3.15 0.89 -1.30
H23 3.62 2.09 1.41
H24 3.00 -0.24 1.53
H25 0.44 -0.23 3.21
H26 -1.75 1.31 3.78
H27 -1.36 3.60 2.36
H28 -0.47 1.43 -0.67
H29 -2.23 -0.21 -1.13

# O=C(O)C(=O)CC(F)F

Double bonds: O1=C2, C4=O5

Positions:
O1 -1.55 -0.59 -1.21
C2 -1.58 0.23 -0.35
O3 -2.56 1.11 -0.18
C4 -0.47 0.37 0.71
O5 -0.60 1.20 1.58
C6 0.70 -0.57 0.60
C7 1.44 -0.43 -0.71
F8 2.59 -1.13 -0.64
F9 1.77 0.88 -0.90
H10 -2.34 1.65 0.60
H11 0.34 -1.60 0.67
H12 1.39 -0.35 1.41
H13 0.88 -0.76 -1.58